# Proton affinities of COC(=O)C1CCN(Cc2ccccc2)C1, calculated (isolated molecules, 298.15 K, ±3 kJ/mol)

{"ion_formed": "COC(=O)C1CC[NH+](Cc2ccccc2)C1", "atom": "N", "proton_affinity_kj_per_mol": 998.9}